Tautomers (computed, gas phase, 298.15 K, ±0.019 eV)

| tautomer A | tautomer B | ΔH (A to B) (eV) | ΔG (A to B) (eV) |
| --- | --- | --- | --- |
| CN(C)c1ncccc1C(=N)O | CN(C)c1ncccc1C(N)=O | -0.473 | -0.488 |
| OC=C1C=CCC1 | O=CC1C=CCC1 | -0.125 | -0.126 |
| C=CC=C(O)c1cccc(N(C)C)c1 | C=CCC(=O)c1cccc(N(C)C)c1 | -0.276 | -0.291 |
| CC=CC(=O)c1cccc(N(C)C)c1 | C=CCC(=O)c1cccc(N(C)C)c1 | 0.124 | 0.130 |
| O=C1CC=CN=C1F | Oc1cccnc1F | -0.957 | -0.916 |
| CP(C)(=O)CC=[N+]([O-])O | CP(C)(=O)CC[N+](=O)[O-] | -0.418 | -0.404 |
| C=C(O)OCNc1cccc(C=O)c1 | CC(=O)OCNc1cccc(C=O)c1 | -1.191 | -1.218 |
| C=CC(=N)C(O)OCS | C=CC(N)C(=O)OCS | -0.708 | -0.708 |
| C=CC(N)=C(O)OCS | C=CC(N)C(=O)OCS | -0.675 | -0.696 |
| OCC1C=C(O)N(CO)C1 | O=C1CC(CO)CN1CO | -1.133 | -1.174 |